Acidities of C#CCCC(O)C1CO1 (computed, isolated molecules, 298.15 K, machine-learned potential, ±0.5 kcal/mol)

ion formed	atom	deprotonation enthalpy (kcal/mol)
C#CCCC([O-])C1CO1	O	364.5
[C-]#CCCC(O)C1CO1	C	374.4